Isomers (calculated, gas phase, 298.15 K, ±1.3 kJ/mol):

C9H11NO3:

isomer	ΔH relative to the lowest isomer listed (kJ/mol)
NCCC(=O)/C=C(\O)c1ccco1	0
NCCC(=O)/C=C(/O)c1ccco1	53

C8H11Br:

isomer	ΔH relative to the lowest isomer listed (kJ/mol)
C#CC[C@@H]1CC[C@@H](Br)C1	22
C#C[C@H]1CC[C@H](Br)CC1	0
C=C(C)/C(=C/Br)C1CC1	57
C#C[C@@H]1CCC[C@@H](Br)C1	1
C#C[C@@H]1CCCC[C@H]1Br	5
C=C(C)/C=C/[C@@H]1C[C@H]1Br	49
Br[C@@H]1C[C@H]1/C=C/C1CC1	102
CC#C[C@@H]1CC[C@@H](Br)C1	11